Reaction enthalpies from bond strengths (computed, gas phase, 298.15 K, bond dissociation enthalpies in kJ/mol, ±2 kJ/mol)

CC(C)(CO)CCN + F → CC(C)(CO)CF + CN: ΔH 61.0 kJ/mol
  broken: C-C in CC(C)(CO)CCN 354.1, F-H in F 570.3
  formed: C-F in CC(C)(CO)CF 475.6, C-H in CN 387.8

CC(C)(CO)CCO + ClCl → OCCl + CC(C)(CO)CCl: ΔH -97.1 kJ/mol
  broken: C-C in CC(C)(CO)CCO 368.3, Cl-Cl in ClCl 242.0
  formed: C-Cl in OCCl 348.1, C-Cl in CC(C)(CO)CCl 359.3

CC(C)(CO)CCl + O → CO + CC(CO)CCl: ΔH 73.1 kJ/mol
  broken: C-C in CC(C)(CO)CCl 362.0, O-H in O 496.4
  formed: C-O in CO 384.1, C-H in CC(CO)CCl 401.2